Conformers (computed, isolated molecules, atoms numbered as in the SMILES, hydrogens last, ±0.4 kJ/mol)

**O=C(CC(F)(F)F)OCC1CC1**

{"conformer": "1", "shape": "O1-C2-C3-C4 -89°; C2-C3-C4-F5 180°; O1-C2-O8-C9 5°; C2-O8-C9-C10 93°; O8-C9-C10-C11 -85°", "delta_e_kj_per_mol": 0.0}
{"conformer": "2", "shape": "O1-C2-C3-C4 4°; C2-C3-C4-F5 180°; O1-C2-O8-C9 2°; C2-O8-C9-C10 78°; O8-C9-C10-C11 76°", "delta_e_kj_per_mol": 0.4}
{"conformer": "3", "shape": "O1-C2-C3-C4 -89°; C2-C3-C4-F5 59°; O1-C2-O8-C9 4°; C2-O8-C9-C10 75°; O8-C9-C10-C11 142°", "delta_e_kj_per_mol": 0.4}
{"conformer": "4", "shape": "O1-C2-C3-C4 -2°; C2-C3-C4-F5 -179°; O1-C2-O8-C9 -1°; C2-O8-C9-C10 180°; O8-C9-C10-C11 -83°", "delta_e_kj_per_mol": 1.4}
{"conformer": "5", "shape": "O1-C2-C3-C4 89°; C2-C3-C4-F5 60°; O1-C2-O8-C9 -2°; C2-O8-C9-C10 -179°; O8-C9-C10-C11 150°", "delta_e_kj_per_mol": 1.6}

**O=C(CC(F)(F)F)OC[C@@H]1CO1**

{"conformer": "1", "shape": "O1-C2-C3-C4 9°; C2-C3-C4-F5 59°; O1-C2-O8-C9 1°; C2-O8-C9-C10 79°; O8-C9-C10-C11 145°", "delta_e_kj_per_mol": 0.0}
{"conformer": "2", "shape": "O1-C2-C3-C4 -89°; C2-C3-C4-F5 -180°; O1-C2-O8-C9 5°; C2-O8-C9-C10 85°; O8-C9-C10-C11 -100°", "delta_e_kj_per_mol": 0.3}
{"conformer": "3", "shape": "O1-C2-C3-C4 -12°; C2-C3-C4-F5 -176°; O1-C2-O8-C9 -1°; C2-O8-C9-C10 179°; O8-C9-C10-C11 150°", "delta_e_kj_per_mol": 0.9}
{"conformer": "4", "shape": "O1-C2-C3-C4 -54°; C2-C3-C4-F5 -172°; O1-C2-O8-C9 1°; C2-O8-C9-C10 87°; O8-C9-C10-C11 -99°", "delta_e_kj_per_mol": 1.6}
{"conformer": "5", "shape": "O1-C2-C3-C4 -79°; C2-C3-C4-F5 -178°; O1-C2-O8-C9 2°; C2-O8-C9-C10 80°; O8-C9-C10-C11 149°", "delta_e_kj_per_mol": 1.7}

**O=C(CC(F)(F)F)OCO**

{"conformer": "1", "shape": "O1-C2-C3-C4 17°; C2-C3-C4-F5 58°; O1-C2-O8-C9 0°; C2-O8-C9-O10 68°; O8-C9-O10-H15 -76°; hydrogen bond O10-H···O1 2.27 Å", "delta_e_kj_per_mol": 0.0}
{"conformer": "2", "shape": "O1-C2-C3-C4 89°; C2-C3-C4-F5 179°; O1-C2-O8-C9 -3°; C2-O8-C9-O10 68°; O8-C9-O10-H15 -75°; hydrogen bond O10-H···O1 2.23 Å", "delta_e_kj_per_mol": 0.5}
{"conformer": "3", "shape": "O1-C2-C3-C4 86°; C2-C3-C4-F5 -180°; O1-C2-O8-C9 0°; C2-O8-C9-O10 -67°; O8-C9-O10-H15 75°; hydrogen bond O10-H···O1 2.24 Å", "delta_e_kj_per_mol": 1.7}
{"conformer": "4", "shape": "O1-C2-C3-C4 -90°; C2-C3-C4-F5 -180°; O1-C2-O8-C9 2°; C2-O8-C9-O10 -179°; O8-C9-O10-H15 -70°", "delta_e_kj_per_mol": 14.0}
{"conformer": "5", "shape": "O1-C2-C3-C4 -3°; C2-C3-C4-F5 -60°; O1-C2-O8-C9 0°; C2-O8-C9-O10 -178°; O8-C9-O10-H15 -72°", "delta_e_kj_per_mol": 14.5}